One bond to hydrogen stretched or pressed: calculated positions (Å) and forces (eV/Å, ±0.009); atoms in the order of the SMILES, hydrogens last

| molecule | bond | relaxed length (Å) | length (Å) | force on H, away from its neighbour (eV/Å) | energy above the relaxed shape (eV) |
| --- | --- | --- | --- | --- | --- |
| C=CCc1ccc(C2CC2)[nH]1 | N11–H24 | 1.004 | 1.104 | -3.417 | 0.191 |
| ClCCO/C=C/Oc1ccccc1 | C12–H23 | 1.080 | 0.950 | 6.743 | 0.387 |
| CC(=O)/C=C(\O)CC(F)F | C8–H18 | 1.088 | 1.305 | -4.001 | 0.532 |
| COC/C(C)=C/C1CCC1 | C5–H18 | 1.090 | 0.958 | 6.417 | 0.371 |
| CSC(=O)C(N)=O | N6–H11 | 1.004 | 1.105 | -3.434 | 0.192 |
| C=C(CO/C=C/C#N)[N+](=O)[O-] | C3–H15 | 1.091 | 1.309 | -3.846 | 0.516 |
| CS[C@H]1CC[C@@H]([S@@](C)=O)CC1 | C3–H15 | 1.092 | 1.311 | -3.740 | 0.507 |

## C=CCc1ccc(C2CC2)[nH]1

atom x y z Fx Fy Fz
C1 3.509 1.127 1.069 0.027 -0.011 -0.005
C2 2.444 0.634 1.701 -0.040 0.029 0.009
C3 1.179 1.404 1.941 0.002 0.007 -0.033
C4 0.009 0.792 1.241 0.110 0.020 -0.016
C5 -1.241 0.443 1.691 -0.023 -0.006 -0.008
C6 -1.964 -0.089 0.586 0.021 0.013 0.005
C7 -1.135 -0.056 -0.510 0.059 -0.005 -0.075
C8 -1.341 -0.480 -1.905 -0.004 0.003 -0.009
C9 -2.236 -1.652 -2.184 -0.005 0.015 -0.031
C10 -0.753 -1.790 -2.377 0.016 -0.028 0.024
N11 0.059 0.486 -0.096 2.627 0.248 -1.849
H12 4.395 0.530 0.910 0.000 0.003 -0.008
H13 3.524 2.148 0.711 -0.005 0.006 -0.002
H14 2.452 -0.392 2.049 0.006 -0.018 0.002
H15 1.322 2.439 1.619 0.001 -0.010 0.000
H16 0.949 1.428 3.006 0.004 -0.003 0.029
H17 -1.594 0.565 2.701 0.005 0.005 -0.002
H18 -2.979 -0.447 0.585 -0.004 -0.005 0.001
H19 -1.362 0.313 -2.642 0.000 -0.008 0.008
H20 -2.860 -1.608 -3.063 0.002 0.000 0.007
H21 -2.674 -2.147 -1.332 0.001 -0.006 0.010
H22 -0.210 -2.372 -1.647 -0.009 0.013 -0.011
H23 -0.374 -1.841 -3.386 -0.001 0.006 -0.007
H24 0.964 0.570 -0.723 -2.786 -0.266 1.960

## ClCCO/C=C/Oc1ccccc1

atom x y z Fx Fy Fz
Cl1 0.982 3.972 3.718 -0.006 0.009 -0.001
C2 1.973 2.543 3.340 -0.011 0.001 0.012
C3 1.194 1.633 2.422 0.024 0.004 0.011
O4 2.040 0.533 2.146 -0.008 -0.009 -0.004
C5 1.514 -0.427 1.344 -0.028 0.005 -0.018
C6 0.288 -0.443 0.819 0.027 -0.019 0.016
O7 -0.112 -1.568 0.132 0.012 0.007 0.012
C8 -0.718 -1.369 -1.081 0.019 0.011 0.020
C9 -1.409 -2.461 -1.600 -0.013 -0.013 -0.006
C10 -2.039 -2.351 -2.830 -0.003 -0.010 -0.018
C11 -1.989 -1.155 -3.545 0.020 -0.078 0.095
C12 -1.294 -0.076 -3.018 -0.322 -5.603 3.307
C13 -0.650 -0.174 -1.786 -0.056 -0.144 0.005
H14 2.207 2.046 4.275 0.009 -0.003 -0.001
H15 2.887 2.888 2.868 -0.001 -0.001 -0.008
H16 0.276 1.295 2.908 -0.013 -0.006 0.007
H17 0.931 2.154 1.499 0.002 0.006 -0.014
H18 2.202 -1.240 1.172 0.002 -0.003 0.000
H19 -0.457 0.332 0.939 -0.005 0.003 0.002
H20 -1.440 -3.378 -1.029 0.001 0.015 -0.007
H21 -2.574 -3.200 -3.231 -0.006 -0.010 0.005
H22 -2.484 -1.070 -4.501 0.005 0.006 0.001
H23 -1.248 0.741 -3.501 0.329 5.799 -3.426
H24 -0.091 0.662 -1.394 0.022 0.031 0.010

## CC(=O)/C=C(\O)CC(F)F

atom x y z Fx Fy Fz
C1 -2.073 2.400 0.295 -0.023 0.022 0.005
C2 -0.708 1.785 0.205 0.037 0.003 -0.002
O3 0.288 2.494 0.013 -0.019 0.000 0.000
C4 -0.596 0.347 0.347 -0.013 -0.018 0.008
C5 0.613 -0.261 0.259 0.044 0.065 -0.032
O6 1.742 0.406 0.047 -0.025 0.012 0.029
C7 0.818 -1.735 0.375 0.192 0.066 -0.048
C8 1.373 -2.314 -0.904 2.900 1.347 -1.252
F9 0.448 -2.212 -1.894 0.272 0.001 0.148
F10 1.622 -3.638 -0.725 0.023 0.304 -0.087
H11 -2.010 3.469 0.118 0.004 -0.014 0.000
H12 -2.738 1.938 -0.434 -0.001 0.004 0.001
H13 -2.496 2.215 1.283 0.004 -0.006 -0.004
H14 -1.480 -0.249 0.509 0.000 0.000 -0.004
H15 1.481 1.363 -0.022 -0.009 -0.016 0.004
H16 -0.116 -2.241 0.605 -0.006 -0.021 -0.025
H17 1.541 -1.933 1.168 -0.014 0.000 -0.010
H18 2.470 -1.737 -1.311 -3.366 -1.751 1.269

## COC/C(C)=C/C1CCC1

atom x y z Fx Fy Fz
C1 2.250 -2.533 -0.442 0.004 0.002 -0.010
O2 1.726 -2.335 -1.736 -0.016 -0.029 0.023
C3 1.297 -1.000 -1.940 -0.036 0.007 -0.021
C4 0.106 -0.627 -1.097 -0.001 0.141 0.009
C5 -1.092 -1.511 -1.277 -1.585 5.802 -0.905
C6 0.179 0.428 -0.275 0.029 -0.004 -0.029
C7 -0.877 0.981 0.610 -0.012 0.010 0.005
C8 -0.544 1.183 2.112 -0.024 -0.002 0.003
C9 -1.367 2.488 2.078 -0.002 -0.019 -0.009
C10 -1.170 2.504 0.547 0.003 -0.031 0.009
H11 1.495 -2.370 0.332 0.000 0.001 0.001
H12 2.600 -3.560 -0.394 0.002 -0.009 -0.003
H13 3.090 -1.857 -0.252 0.001 0.006 -0.001
H14 2.122 -0.306 -1.747 0.011 0.010 0.006
H15 1.038 -0.947 -2.999 0.002 0.005 0.010
H16 -1.903 -1.263 -0.600 -0.031 0.091 -0.021
H17 -1.464 -1.437 -2.301 -0.029 0.108 -0.012
H18 -0.844 -2.426 -1.139 1.659 -6.128 0.935
H19 1.125 0.965 -0.240 0.002 -0.003 0.012
H20 -1.812 0.432 0.518 -0.003 -0.001 0.004
H21 -0.837 0.398 2.806 0.004 0.003 -0.005
H22 0.519 1.393 2.237 0.013 0.003 0.004
H23 -2.408 2.302 2.338 0.005 0.004 -0.001
H24 -1.003 3.337 2.649 0.005 0.011 0.006
H25 -0.267 3.050 0.273 0.010 0.011 0.000
H26 -1.993 2.835 -0.082 -0.011 0.009 -0.012

## CSC(=O)C(N)=O

atom x y z Fx Fy Fz
C1 0.476 -1.829 1.605 0.029 0.002 -0.009
S2 -0.840 -1.237 0.532 -0.011 -0.004 -0.009
C3 0.008 0.145 -0.112 -0.006 0.000 0.001
O4 1.138 0.477 0.170 0.025 -0.006 0.019
C5 -0.848 0.932 -1.110 0.134 0.076 0.006
N6 -0.204 2.006 -1.601 3.010 0.617 0.988
O7 -1.975 0.578 -1.386 -0.012 0.002 -0.006
H8 0.731 -1.071 2.339 0.003 0.006 0.005
H9 1.355 -2.079 1.019 -0.018 0.004 0.007
H10 0.092 -2.716 2.102 0.000 -0.009 0.004
H11 0.826 2.216 -1.262 -3.204 -0.718 -1.010
H12 -0.666 2.598 -2.265 0.051 0.030 0.003

## C=C(CO/C=C/C#N)[N+](=O)[O-]

atom x y z Fx Fy Fz
C1 -0.287 -0.298 -2.586 0.046 -0.007 -0.028
C2 -0.959 -0.158 -1.453 -0.033 -0.120 0.223
C3 -0.404 -0.011 -0.072 -0.816 -2.516 1.801
O4 1.009 -0.041 -0.183 -0.341 -0.071 0.078
C5 1.691 0.089 0.965 0.049 0.017 0.068
C6 1.175 0.241 2.195 0.017 -0.006 -0.012
C7 2.056 0.364 3.309 0.011 0.004 -0.006
N8 2.759 0.467 4.224 -0.009 -0.005 -0.014
N9 -2.426 -0.135 -1.488 -0.020 -0.016 0.084
O10 -2.982 -0.014 -0.400 -0.023 0.029 -0.057
O11 -2.995 -0.238 -2.559 -0.007 0.000 -0.031
H12 -0.818 -0.394 -3.519 -0.008 0.009 0.001
H13 0.790 -0.316 -2.567 0.003 -0.004 0.002
H14 -0.730 0.932 0.371 -0.048 -0.189 0.149
H15 -0.821 -0.986 0.696 1.201 2.877 -2.252
H16 2.757 0.057 0.796 -0.021 -0.001 0.001
H17 0.117 0.278 2.396 -0.001 -0.001 -0.006

## CS[C@H]1CC[C@@H]([S@@](C)=O)CC1

atom x y z Fx Fy Fz
C1 3.590 0.203 1.636 -0.021 0.034 -0.012
S2 2.640 0.469 0.130 -0.006 -0.206 0.078
C3 1.473 -0.922 0.253 1.892 -2.560 0.500
C4 0.449 -0.757 1.375 0.142 -0.163 0.093
C5 -0.530 0.381 1.105 0.042 0.024 -0.068
C6 -1.228 0.175 -0.235 -0.044 0.012 0.021
S7 -2.363 1.574 -0.472 -0.021 -0.002 0.020
C8 -3.308 0.880 -1.833 -0.006 0.012 -0.017
O9 -3.280 1.576 0.697 0.025 -0.002 -0.022
C10 -0.217 0.062 -1.370 -0.002 0.047 0.010
C11 0.765 -1.075 -1.092 0.128 -0.205 0.029
H12 4.405 0.921 1.624 0.014 0.027 0.004
H13 2.990 0.371 2.527 -0.004 0.000 -0.001
H14 4.006 -0.803 1.653 -0.022 -0.016 -0.028
H15 2.201 -1.989 0.475 -2.120 3.018 -0.620
H16 -0.105 -1.697 1.464 0.000 -0.001 -0.002
H17 0.950 -0.599 2.331 -0.013 -0.002 -0.022
H18 -1.275 0.444 1.897 0.010 -0.012 0.003
H19 0.013 1.330 1.082 -0.014 -0.017 0.002
H20 -1.862 -0.718 -0.188 0.010 0.006 0.001
H21 -4.107 1.587 -2.042 0.012 -0.002 0.007
H22 -2.680 0.763 -2.713 -0.003 0.006 0.003
H23 -3.728 -0.072 -1.513 -0.002 -0.012 0.003
H24 0.323 1.008 -1.464 -0.005 -0.004 -0.001
H25 -0.714 -0.124 -2.323 0.015 -0.010 0.016
H26 0.215 -2.021 -1.074 0.001 0.019 -0.006
H27 1.499 -1.143 -1.895 -0.008 0.006 0.009